Calculated reaction enthalpies from bond strengths (isolated molecules, 298.15 K, bond dissociation enthalpies in kJ/mol, machine-learned potential, ±2 kJ/mol):

NC(=O)C1CCC(F)CC1 + C -> CC1CCC(F)CC1 + NC=O
Broken: C-C in NC(=O)C1CCC(F)CC1 361.5, C-H in C 438.0
Formed: C-C in CC1CCC(F)CC1 374.5, C-H in NC=O 392.6
ΔH = 799.5 - 767.1 = 32.4 kJ/mol